**Computed conformers (isolated molecules, atoms numbered as in the SMILES, hydrogens last, ±0.4 kJ/mol)**

**C=C[C@@H](CN)OC(=O)C[C@@H]1CO1**

| conformer | shape | relative energy (kJ/mol) |
| --- | --- | --- |
| 1 | C1-C2-C3-C4 115°; C2-C3-C4-N5 176°; C3-C4-N5-H19 -63°; C2-C3-O6-C7 126°; C3-O6-C7-O8 -7° | 0.0 |
| 2 | C1-C2-C3-C4 127°; C2-C3-C4-N5 -178°; C3-C4-N5-H19 174°; C2-C3-O6-C7 84°; C3-O6-C7-O8 3° | 2.9 |
| 3 | C1-C2-C3-C4 123°; C2-C3-C4-N5 -64°; C3-C4-N5-H19 -63°; C2-C3-O6-C7 85°; C3-O6-C7-O8 3° | 4.4 |
| 4 | C1-C2-C3-C4 110°; C2-C3-C4-N5 -68°; C3-C4-N5-H19 -65°; C2-C3-O6-C7 156°; C3-O6-C7-O8 2° | 5.6 |
| 5 | C1-C2-C3-C4 109°; C2-C3-C4-N5 57°; C3-C4-N5-H19 -65°; C2-C3-O6-C7 153°; C3-O6-C7-O8 1° | 6.5 |

**C=C[C@@H](CN)OC(=O)C[C@H]1CO1**

| conformer | shape | relative energy (kJ/mol) |
| --- | --- | --- |
| 1 | C1-C2-C3-C4 122°; C2-C3-C4-N5 62°; C3-C4-N5-H19 -167°; C2-C3-O6-C7 160°; C3-O6-C7-O8 -5° | 0.0 |
| 2 | C1-C2-C3-C4 -114°; C2-C3-C4-N5 64°; C3-C4-N5-H19 65°; C2-C3-O6-C7 159°; C3-O6-C7-O8 -8° | 0.5 |
| 3 | C1-C2-C3-C4 114°; C2-C3-C4-N5 174°; C3-C4-N5-H19 52°; C2-C3-O6-C7 136°; C3-O6-C7-O8 -7° | 0.7 |
| 4 | C1-C2-C3-C4 109°; C2-C3-C4-N5 -68°; C3-C4-N5-H19 -64°; C2-C3-O6-C7 156°; C3-O6-C7-O8 -1° | 4.7 |
| 5 | C1-C2-C3-C4 112°; C2-C3-C4-N5 172°; C3-C4-N5-H19 179°; C2-C3-O6-C7 146°; C3-O6-C7-O8 -8° | 5.3 |

**C=C(C)CC(=O)NC**

| conformer | shape | relative energy (kJ/mol) |
| --- | --- | --- |
| 1 | C1-C2-C4-C5 110°; C2-C4-C5-O6 141°; C4-C5-N7-C8 -180° | 0.0 |
| 2 | C1-C2-C4-C5 2°; C2-C4-C5-O6 -97°; C4-C5-N7-C8 -173° | 8.1 |
| 3 | C1-C2-C4-C5 -115°; C2-C4-C5-O6 66°; C4-C5-N7-C8 180° | 8.2 |
| 4 | C1-C2-C4-C5 125°; C2-C4-C5-O6 95°; C4-C5-N7-C8 -7° | 13.6 |